Conformers (calculated, gas phase, atoms numbered as in the SMILES, hydrogens last, ±0.1 kcal/mol)

OC[C@@H]1N[C@@H]2N[C@](C(F)F)([C@@H](O)c3c[nH]nn3)SC[C@@H]2CO1:

conformer	shape	relative energy (kcal/mol)
1	H23-O1-C2-C3 43°; O1-C2-C3-N4 -60°; N6-C7-C8-F9 73°; N6-C7-C11-O12 -49°; C7-C11-O12-H32 40°; hydrogen bond O12-H···N6 2.12 Å	0.00
2	H23-O1-C2-C3 143°; O1-C2-C3-N4 -43°; N6-C7-C8-F9 -51°; N6-C7-C11-O12 -163°; C7-C11-O12-H32 -55°; C2 on C3 axial; N6 on C5 axial; C19 on C20 equatorial; N4 on C5 equatorial; C8 on C7 axial; C11 on C7 equatorial; C21 on C20 axial; hydrogen bond O1-H···N17 2.13 Å	0.72
3	H23-O1-C2-C3 -45°; O1-C2-C3-N4 177°; N6-C7-C8-F9 -56°; N6-C7-C11-O12 174°; C7-C11-O12-H32 123°; hydrogen bond O1-H···O22 2.22 Å; hydrogen bond O12-H···N17 2.00 Å	1.57
4	H23-O1-C2-C3 -49°; O1-C2-C3-N4 179°; N6-C7-C8-F9 -43°; N6-C7-C11-O12 -51°; C7-C11-O12-H32 44°; hydrogen bond O1-H···O22 2.23 Å; hydrogen bond O12-H···N6 2.16 Å	2.09
5	H23-O1-C2-C3 62°; O1-C2-C3-N4 62°; N6-C7-C8-F9 -170°; N6-C7-C11-O12 -54°; C7-C11-O12-H32 55°; hydrogen bond N6-H···N17 2.27 Å	2.31

OC[C@@H]1N[C@@H]2N[C@](C(F)F)([C@@H](O)c3c[nH]nn3)SC[C@H]2CO1:

conformer	shape	relative energy (kcal/mol)
1	H23-O1-C2-C3 -49°; O1-C2-C3-N4 179°; N6-C7-C8-F9 -51°; N6-C7-C11-O12 56°; C7-C11-O12-H32 86°; C2 on C3 equatorial; N6 on C5 equatorial; C19 on C20 equatorial; N4 on C5 equatorial; C8 on C7 axial; C11 on C7 equatorial; C21 on C20 equatorial	0.00
2	H23-O1-C2-C3 44°; O1-C2-C3-N4 -61°; N6-C7-C8-F9 72°; N6-C7-C11-O12 -49°; C7-C11-O12-H32 33°; C2 on C3 equatorial; N6 on C5 equatorial; C19 on C20 equatorial; N4 on C5 equatorial; C8 on C7 axial; C11 on C7 equatorial; C21 on C20 equatorial; hydrogen bond N6-H···N17 2.20 Å; hydrogen bond O12-H···N6 2.10 Å	0.43
3	H23-O1-C2-C3 59°; O1-C2-C3-N4 61°; N6-C7-C8-F9 -161°; N6-C7-C11-O12 -54°; C7-C11-O12-H32 40°; C2 on C3 equatorial; N6 on C5 equatorial; C19 on C20 equatorial; N4 on C5 equatorial; C8 on C7 axial; C11 on C7 equatorial; C21 on C20 equatorial; hydrogen bond N6-H···N17 2.19 Å; hydrogen bond O12-H···N6 2.20 Å	1.38
4	H23-O1-C2-C3 43°; O1-C2-C3-N4 -61°; N6-C7-C8-F9 -55°; N6-C7-C11-O12 39°; C7-C11-O12-H32 -67°; C2 on C3 equatorial; N6 on C5 equatorial; C19 on C20 equatorial; N4 on C5 equatorial; C8 on C7 axial; C11 on C7 equatorial; C21 on C20 equatorial	3.30

OC[C@@H]1N[C@@H]2OCCC[C@H]2CO1:

conformer	shape	relative energy (kcal/mol)
1	H13-O1-C2-C3 -53°; O1-C2-C3-N4 -179°; C2 on C3 equatorial; O6 on C5 equatorial; C9 on C10 equatorial; N4 on C5 equatorial; C11 on C10 equatorial	0.00
2	H13-O1-C2-C3 -29°; O1-C2-C3-N4 52°; C2 on C3 equatorial; O6 on C5 equatorial; C9 on C10 equatorial; N4 on C5 equatorial; C11 on C10 equatorial; hydrogen bond O1-H···N4 2.21 Å	0.83
3	H13-O1-C2-C3 -78°; O1-C2-C3-N4 -62°; C2 on C3 equatorial; O6 on C5 equatorial; C9 on C10 equatorial; N4 on C5 equatorial; C11 on C10 equatorial	1.36
4	H13-O1-C2-C3 -161°; O1-C2-C3-N4 -163°; C2 on C3 equatorial; O6 on C5 equatorial; C9 on C10 equatorial; N4 on C5 equatorial; C11 on C10 equatorial	3.06
5	H13-O1-C2-C3 -49°; O1-C2-C3-N4 179°	3.12

OC[C@@H]1N[C@H]2OCCC[C@@H]2CO1:

conformer	shape	relative energy (kcal/mol)
1	H13-O1-C2-C3 56°; O1-C2-C3-N4 60°	0.00
2	H13-O1-C2-C3 -49°; O1-C2-C3-N4 179°; hydrogen bond O1-H···O12 2.24 Å	1.14
3	H13-O1-C2-C3 42°; O1-C2-C3-N4 -63°	1.80
4	H13-O1-C2-C3 -39°; O1-C2-C3-N4 180°; C2 on C3 axial; O6 on C5 equatorial; C9 on C10 equatorial; N4 on C5 equatorial; C11 on C10 equatorial; hydrogen bond O1-H···O12 2.23 Å	2.63
5	H13-O1-C2-C3 -56°; O1-C2-C3-N4 -178°	3.75